**Bond strengths (computed, isolated molecules, 298.15 K, machine-learned potential, ±1.7 kJ/mol)**

**CPCl**

bond: radicals formed, bond dissociation enthalpy (kJ/mol)
C-H: [CH2]PCl + hydrogen atom ([H]), 414.8
Cl-P: C[PH] + chlorine atom ([Cl]), 343.5
P-H: C[P]Cl + hydrogen atom ([H]), 320.0
C-P: methyl radical ([CH3]) + [PH]Cl, 300.0

**CPN**

C-H: [CH2]PN + hydrogen atom ([H]), 406.2
N-H: CP[NH] + hydrogen atom ([H]), 389.1
N-P: C[PH] + amino radical ([NH2]), 333.0
P-H: C[P]N + hydrogen atom ([H]), 319.2
C-P: methyl radical ([CH3]) + N[PH], 290.7

**CPNC(C)=O**

C-H: [CH2]PNC(C)=O + hydrogen atom ([H]), 416.9
C-H: [CH2]C(=O)NPC + hydrogen atom ([H]), 410.7
N-H: CP[N]C(C)=O + hydrogen atom ([H]), 404.3
C-C: CPN[C]=O + methyl radical ([CH3]), 365.4
N-P: C[PH] + CC([NH])=O, 364.7
C-N: CP[NH] + acetyl radical (C[C]=O), 364.1
P-H: C[P]NC(C)=O + hydrogen atom ([H]), 326.0
C-P: methyl radical ([CH3]) + CC(=O)N[PH], 300.1

**CPOc1ccccc1**

C-H: CPOc1cc[c]cc1 + hydrogen atom ([H]), 475.2
C-H: CPOc1c[c]ccc1 + hydrogen atom ([H]), 471.1
C-H: CPOc1[c]cccc1 + hydrogen atom ([H]), 470.2
C-H: [CH2]POc1ccccc1 + hydrogen atom ([H]), 411.3
P-H: C[P]Oc1ccccc1 + hydrogen atom ([H]), 318.1
C-O: CP[O] + phenyl radical ([c]1ccccc1), 304.8
C-P: methyl radical ([CH3]) + [PH]Oc1ccccc1, 299.9
O-P: C[PH] + phenoxy radical ([O]c1ccccc1), 266.7

**CPP(C)C**

C-H: [CH2]PP(C)C + hydrogen atom ([H]), 403.9
C-H: [CH2]P(C)PC + hydrogen atom ([H]), 402.8
P-H: C[P]P(C)C + hydrogen atom ([H]), 328.4
C-P: C[P]PC + methyl radical ([CH3]), 297.9
C-P: methyl radical ([CH3]) + CP(C)[PH], 289.4
P-P: C[PH] + C[P]C, 247.6

**CPS**

C-H: [CH2]PS + hydrogen atom ([H]), 408.9
S-H: CP[S] + hydrogen atom ([H]), 316.8
P-H: C[P]S + hydrogen atom ([H]), 316.4
P-S: C[PH] + sulfanyl radical ([SH]), 288.4
C-P: methyl radical ([CH3]) + [PH]S, 284.6

**CPS(C)(=O)=O**

C-H: [CH2]S(=O)(=O)PC + hydrogen atom ([H]), 434.8
C-H: [CH2]PS(C)(=O)=O + hydrogen atom ([H]), 410.8
P-H: C[P]S(C)(=O)=O + hydrogen atom ([H]), 332.5
C-P: methyl radical ([CH3]) + CS(=O)(=O)[PH], 312.4
C-S: CP[S](=O)=O + methyl radical ([CH3]), 267.8
P-S: C[PH] + C[S](=O)=O, 223.1

**CPS(C)=O**

C-H: [CH2]S(=O)PC + hydrogen atom ([H]), 413.9
C-H: [CH2]PS(C)=O + hydrogen atom ([H]), 412.3
P-H: C[P]S(C)=O + hydrogen atom ([H]), 336.3
C-P: methyl radical ([CH3]) + CS(=O)[PH], 315.0
C-S: CP[S]=O + methyl radical ([CH3]), 225.5
P-S: C[PH] + C[S]=O, 172.7